Conformers, calculated (gas phase, atoms numbered as in the SMILES, hydrogens last, ±0.4 kJ/mol)

FC(F)[C@@]12CCCC[C@@H]1[C@](F)(C(F)(F)F)NC2:

conformer: shape, ΔE (kJ/mol)
1: F1-C2-C4-C5 -66°; C9-C10-C12-F13 -66°; C2 on C4 equatorial; C17 on C4 axial; C10 on C9 equatorial, 0.0
2: F1-C2-C4-C5 58°; C9-C10-C12-F13 56°, 6.0
3: F1-C2-C4-C5 -61°; C9-C10-C12-F13 -65°, 12.5
4: F1-C2-C4-C5 -65°; C9-C10-C12-F13 -174°, 17.8
5: F1-C2-C4-C5 59°; C9-C10-C12-F13 -173°, 21.5

FC(F)[C@@]12CCCC[C@H]1[C@@](F)(C(F)(F)F)NC2:

1: F1-C2-C4-C5 54°; C9-C10-C12-F13 -67°; C2 on C4 axial; C17 on C4 equatorial; C10 on C9 equatorial, 0.0
2: F1-C2-C4-C5 60°; C9-C10-C12-F13 -66°, 16.2
3: F1-C2-C4-C5 -77°; C9-C10-C12-F13 52°; C2 on C4 axial; C17 on C4 equatorial; C10 on C9 equatorial, 25.2

COc1cc(S(C)(=O)=O)no1:

1: C1-O2-C3-C4 0°; C4-C5-S6-C7 -179°, 0.0
2: C1-O2-C3-C4 180°; C4-C5-S6-C7 -179°, 3.1

O=C[C@@H]1OCC[C@H]1Oc1cnns1:

1: O1-C2-C3-O4 161°; C6-C7-O8-C9 -174°; C7-O8-C9-C10 3°, 0.0
2: O1-C2-C3-O4 157°; C6-C7-O8-C9 -171°; C7-O8-C9-C10 2°, 4.0
3: O1-C2-C3-O4 152°; C6-C7-O8-C9 -171°; C7-O8-C9-C10 -174°, 7.4
4: O1-C2-C3-O4 145°; C6-C7-O8-C9 63°; C7-O8-C9-C10 5°, 15.4
5: O1-C2-C3-O4 -149°; C6-C7-O8-C9 -80°; C7-O8-C9-C10 177°, 17.9

O=C1[C@@H](OC(F)(F)F)CC[C@@H]1[N+](=O)[O-]:

1: C2-C3-O4-C5 -144°; C3-O4-C5-F6 -57°; C10-C11-N12-O13 119°, 0.0
2: C2-C3-O4-C5 -107°; C3-O4-C5-F6 177°; C10-C11-N12-O13 -60°, 0.7
3: C2-C3-O4-C5 -94°; C3-O4-C5-F6 179°; C10-C11-N12-O13 -41°, 1.6
4: C2-C3-O4-C5 -78°; C3-O4-C5-F6 -55°; C10-C11-N12-O13 140°, 1.7
5: C2-C3-O4-C5 78°; C3-O4-C5-F6 -42°; C10-C11-N12-O13 -58°, 6.0

NN[C@@]1(S(N)(=O)=O)C[C@@H](Cl)[C@@H]1S:

1: H13-N1-N2-C3 -158°; N1-N2-C3-S4 -77°; N2-C3-S4-N5 -57°; C3-S4-N5-H16 -85°; C9-C11-S12-H22 -44°, 0.0
2: H13-N1-N2-C3 -85°; N1-N2-C3-S4 -69°; N2-C3-S4-N5 -55°; C3-S4-N5-H16 137°; C9-C11-S12-H22 141°; hydrogen bond N1-H···O7 2.16 Å, 4.2
3: H13-N1-N2-C3 -158°; N1-N2-C3-S4 -79°; N2-C3-S4-N5 -177°; C3-S4-N5-H16 -137°; C9-C11-S12-H22 -174°, 11.7
4: H13-N1-N2-C3 -84°; N1-N2-C3-S4 -69°; N2-C3-S4-N5 -61°; C3-S4-N5-H16 -107°; C9-C11-S12-H22 66°; hydrogen bond N1-H···O6 2.10 Å, 12.6
5: H13-N1-N2-C3 -34°; N1-N2-C3-S4 68°; N2-C3-S4-N5 61°; C3-S4-N5-H16 -119°; C9-C11-S12-H22 161°; hydrogen bond N1-H···O6 2.12 Å, 14.9